Geometry and vibrations of CC(=O)[C@H]1[C@H](NO)CC[C@@H](O)C[C@@](O)(C(=O)n2cncn2)[C@H]1C=O, C14H20N4O6 (calculated, gas phase, Å, at the energy minimum):

Vibrational wavenumbers, cm⁻¹: 31, 56, 62, 75, 81, 93, 102, 123, 144, 148, 152, 161, 172, 182, 188, 208, 216, 237, 246, 265, 278, 295, 299, 317, 340, 359, 376, 404, 426, 432, 460, 500, 506, 534, 567, 587, 600, 622, 640, 654, 677, 684, 747, 759, 813, 832, 850, 867, 885, 902, 920, 924, 947, 956, 964, 994, 1004, 1011, 1031, 1045, 1048, 1061, 1075, 1086, 1101, 1120, 1139, 1151, 1155, 1162, 1184, 1190, 1207, 1234, 1241, 1265, 1281, 1285, 1294, 1301, 1315, 1318, 1346, 1349, 1359, 1377, 1389, 1397, 1404, 1406, 1413, 1417, 1422, 1429, 1441, 1452, 1470, 1480, 1487, 1492, 1502, 1511, 1559, 1761, 1773, 1794, 2994, 2997, 3030, 3044, 3047, 3057, 3072, 3076, 3079, 3084, 3089, 3125, 3127, 3169, 3275, 3286, 3474, 3699, 3816, 3835
Zero-point energy: 933 kJ/mol
Entropy at 298.15 K (vibrations below 60 cm^-1 counted as 60): 659.7 J/(mol K)
Rotational constants (GHz): 0.367, 0.198, 0.160

44
C14H20N4O6
H 4.8939 0.7171 -3.1720
C 0.5829 -2.3255 1.8219
O 2.8603 -2.2083 1.0627
H 0.4401 -1.3255 -0.6504
C -1.6117 -1.2345 1.0532
C -0.2118 0.9864 0.8058
H -2.2418 0.7837 1.2094
H -3.1525 -2.4938 1.4143
H -2.8232 2.2645 -0.8132
O -1.6395 -0.5208 -1.6758
H 2.6687 -2.9895 0.5375
C -0.7250 -1.6505 2.2318
H -0.5363 -0.8169 2.9100
N 3.1112 1.3862 -4.1784
C 1.2864 -0.8306 -0.1739
C -0.4476 2.4911 0.8875
C -2.0511 0.2738 -0.8549
N 1.9263 1.2358 -2.3429
H -4.0199 0.9896 -0.6472
C 1.0060 0.6715 -0.0725
C 1.9221 1.5630 -3.6624
O -3.3825 -0.9528 2.5719
H -1.3760 -1.8743 0.2001
O -1.5134 2.9858 1.1611
O -0.1308 1.9647 -1.7880
H 1.0333 1.9018 -4.1638
O 2.0958 1.3486 0.5497
C 3.8459 0.9513 -3.1103
H 2.1528 -0.9617 -0.8195
C -1.5348 0.2304 0.5895
C -3.1109 1.2807 -1.1778
H -4.1456 -0.4050 2.3770
C 1.6566 -1.4531 1.1861
H 0.4448 3.1154 0.7352
H 0.1382 0.7400 1.8146
N -3.0400 -1.4937 1.2806
H 2.8907 1.1310 0.0417
H 0.3530 -3.1472 1.1325
H -3.2983 1.2983 -2.2468
H 1.9238 -0.6524 1.8758
H 1.0377 -2.7746 2.7058
C 0.8322 1.3321 -1.4454
N 3.1816 0.8393 -1.9830
H -1.2918 -2.3717 2.8224